Electron affinities of radicals, computed (gas phase, 298.15 K, ±2 kJ/mol):

radical	anion	electron affinity (kJ/mol)
O=C[CH]C(C[SiH3])CCO	O=C[CH-]C(C[SiH3])CCO	243
N#C[CH]S(=O)(=O)NCN	N#C[CH-]S(=O)(=O)NCN	296
N#CCS(=O)(=O)[N]CN	N#CCS(=O)(=O)[N-]CN	367
CN(C)c1cc(C([O])=O)ccc1C(F)(F)F	CN(C)c1cc(C(=O)[O-])ccc1C(F)(F)F	382